## Bonds broken and formed (calculated, isolated molecules, 298.15 K, bond dissociation enthalpies in kJ/mol, ±1.9 kJ/mol)

NC(=O)CO[SiH3] + Br (hydrogen bromide) → NBr + O=CCO[SiH3]; broken N-C in NC(=O)CO[SiH3] 424.6, Br-H in Br (hydrogen bromide) 364.7; formed N-Br in NBr 217.8, C-H in O=CCO[SiH3] 376.7; ΔH 789.3 - 594.5 = 194.8 kJ/mol

COC(=O)CC(=C=O)C(C)(C)C + N (ammonia) → COC(N)=O + CC(=C=O)C(C)(C)C; broken C-C in COC(=O)CC(=C=O)C(C)(C)C 339.0, N-H in N (ammonia) 448.6; formed C-N in COC(N)=O 435.9, C-H in CC(=C=O)C(C)(C)C 375.9; ΔH 787.6 - 811.8 = -24.2 kJ/mol

NC(=O)CCBr + ClCl (chlorine) → Cl (hydrogen chloride) + NC(=O)CC(Cl)Br; broken H-C in NC(=O)CCBr 414.7, Cl-Cl in ClCl (chlorine) 242.0; formed H-Cl in Cl (hydrogen chloride) 431.1, C-Cl in NC(=O)CC(Cl)Br 334.7; ΔH 656.7 - 765.8 = -109.1 kJ/mol